Calculated reaction energies (gas phase, 298.15 K, ±0.7 kcal/mol):

| reaction | type | reaction enthalpy (kcal/mol) |
| --- | --- | --- |
| CC#Cc1ccc(C2CCC2)cc1 + ClCl ⇌ CC#Cc1ccc(C2CCC2)c(Cl)c1 + Cl | chlorination of the aromatic ring | -29.7 |
| CC#Cc1ccc(C2CCC2)cc1 + O[N+](=O)[O-] ⇌ CC#Cc1ccc(C2CCC2)c([N+](=O)[O-])c1 + O | nitration of the aromatic ring with nitric acid | -28.4 |
| CC#Cc1ccc(C2CCC2)cc1 + ClCl ⇌ CC#Cc1ccc(C2CC(Cl)C2)cc1 + Cl | chlorination of a saturated carbon | -32.3 |
| CC#Cc1ccc(C2CCC2)cc1 + O[N+](=O)[O-] ⇌ CC#Cc1ccc(C2CCC2)cc1[N+](=O)[O-] + O | nitration of the aromatic ring with nitric acid | -26.9 |
| CCCC(=O)C(O)[Si](C)(C)C + O ⇌ CCCC(O)(O)C(O)[Si](C)(C)C | hydration of the carbonyl group | -2.1 |
| CCCC(=O)C(O)[Si](C)(C)C + [H][H] ⇌ CCCC(O)C(O)[Si](C)(C)C | hydrogenation of the C=O bond | -9.5 |
| CCCC(=O)C(O)[Si](C)(C)C + ClCl ⇌ CCCC(=O)C(O)(Cl)[Si](C)(C)C + Cl | chlorination of a saturated carbon | -32.3 |
| CCCC(=O)C(O)[Si](C)(C)C + C#N ⇌ CCCC(O)(C#N)C(O)[Si](C)(C)C | addition of hydrogen cyanide to the carbonyl group | -6.9 |
| COP(=O)(OC)OCC1CC1 + O ⇌ COP(=O)(O)OC + OCC1CC1 | hydrolysis of the phosphate | 3.6 |
| COP(=O)(OC)OCC1CC1 + ClCl ⇌ COP(=O)(OC)OCC1(Cl)CC1 + Cl | chlorination of a saturated carbon | -29.8 |
| COP(=O)(OC)OCC1CC1 + C ⇌ CC1CC1 + COP(=O)(OC)OC | exchange of groups with methane | 6.9 |
| COP(=O)(OC)OCC1CC1 + [H][H] ⇌ CCCCOP(=O)(OC)OC | opening of the three-membered ring with hydrogen | -35.6 |
| CC(C)c1ccc(C=O)[nH]1 + O[N+](=O)[O-] ⇌ CC(C)c1[nH]c(C=O)cc1[N+](=O)[O-] + O | nitration of the aromatic ring with nitric acid | -30.5 |
| CC(C)c1ccc(C=O)[nH]1 + C#N ⇌ CC(C)c1ccc(C(O)C#N)[nH]1 | addition of hydrogen cyanide to the carbonyl group | -4.9 |
| CC(C)c1ccc(C=O)[nH]1 + NO ⇌ CC(C)c1ccc(C=NO)[nH]1 + O | oxime formation | -11.8 |
| CC(C)c1ccc(C=O)[nH]1 + ClCl ⇌ CC(C)c1[nH]c(C=O)cc1Cl + Cl | chlorination of the aromatic ring | -27.5 |
| O=C(Nc1ccc2ccccc2c1)NC1CCCCC1 + ClCl ⇌ O=C(Nc1cc2ccccc2cc1Cl)NC1CCCCC1 + Cl | chlorination of the aromatic ring | -30.4 |
| O=C(Nc1ccc2ccccc2c1)NC1CCCCC1 + ClCl ⇌ O=C(Nc1ccc2ccccc2c1)NC1CCCC(Cl)C1 + Cl | chlorination of a saturated carbon | -31.9 |
| O=C(Nc1ccc2ccccc2c1)NC1CCCCC1 + O ⇌ Nc1ccc2ccccc2c1 + O=C(O)NC1CCCCC1 | hydrolysis of the C(=O)-N bond | -0.5 |
| O=C(Nc1ccc2ccccc2c1)NC1CCCCC1 + O ⇌ NC1CCCCC1 + O=C(O)Nc1ccc2ccccc2c1 | hydrolysis of the C(=O)-N bond | 3.5 |
| C#Cc1cnc(C=O)nc1 + C ⇌ C#C + Cc1cnc(C=O)nc1 | exchange of groups with methane | 6.2 |
| C#Cc1cnc(C=O)nc1 + C ⇌ C#Cc1cnc(C)nc1 + C=O | exchange of groups with methane | 4.8 |
| C#Cc1cnc(C=O)nc1 + CO ⇌ C#Cc1cnc(C(O)OC)nc1 | addition of methanol to the carbonyl group | -14.8 |
| C#Cc1cnc(C=O)nc1 + O[N+](=O)[O-] ⇌ C#Cc1cnc(C=O)nc1[N+](=O)[O-] + O | nitration of the aromatic ring with nitric acid | -21.8 |
| O=Cc1cc(C(F)(F)F)on1 + O[N+](=O)[O-] ⇌ O=Cc1noc(C(F)(F)F)c1[N+](=O)[O-] + O | nitration of the aromatic ring with nitric acid | -12.7 |
| O=Cc1cc(C(F)(F)F)on1 + O ⇌ OC(O)c1cc(C(F)(F)F)on1 | hydration of the carbonyl group | -6.2 |
| O=Cc1cc(C(F)(F)F)on1 + ClCl ⇌ O=Cc1noc(C(F)(F)F)c1Cl + Cl | chlorination of the aromatic ring | -20.0 |
| O=Cc1cc(C(F)(F)F)on1 + [H][H] ⇌ OCc1cc(C(F)(F)F)on1 | hydrogenation of the C=O bond | -18.6 |
| CC(=O)Oc1nccc(N)n1 + ClCl ⇌ CC(=O)Oc1nc(N)cc(Cl)n1 + Cl | chlorination of the aromatic ring | -30.3 |
| CC(=O)Oc1nccc(N)n1 + ClCl ⇌ Nc1ccnc(OC(=O)CCl)n1 + Cl | chlorination of a saturated carbon | -22.8 |
| CC(=O)Oc1nccc(N)n1 + O[N+](=O)[O-] ⇌ CC(=O)Oc1nc(N)cc([N+](=O)[O-])n1 + O | nitration of the aromatic ring with nitric acid | -26.9 |
| CC(=O)Oc1nccc(N)n1 + O[N+](=O)[O-] ⇌ CC(=O)Oc1ncc([N+](=O)[O-])c(N)n1 + O | nitration of the aromatic ring with nitric acid | -29.5 |
| COc1nc(C2CC2)c[nH]1 + ClCl ⇌ COc1nc(C2CC2)c(Cl)[nH]1 + Cl | chlorination of the aromatic ring | -24.6 |
| COc1nc(C2CC2)c[nH]1 + [H][H] ⇌ COc1nc(C(C)C)c[nH]1 | opening of the three-membered ring with hydrogen | -36.8 |
| COc1nc(C2CC2)c[nH]1 + ClCl ⇌ COc1nc(C2(Cl)CC2)c[nH]1 + Cl | chlorination of a saturated carbon | -26.7 |
| COc1nc(C2CC2)c[nH]1 + [H][H] ⇌ CCCc1c[nH]c(OC)n1 | opening of the three-membered ring with hydrogen | -35.4 |
| CCC1CCC(=O)C(Br)C1 + CO ⇌ CCC1CCC(O)(OC)C(Br)C1 | addition of methanol to the carbonyl group | -12.6 |
| CCC1CCC(=O)C(Br)C1 + [H][H] ⇌ CCC1CCC(O)C(Br)C1 | hydrogenation of the C=O bond | -19.2 |
| CCC1CCC(=O)C(Br)C1 + CN ⇌ CCC1CCC(=NC)C(Br)C1 + O | imine formation with methylamine | 0.9 |
| CCC1CCC(=O)C(Br)C1 ⇌ CCC1C=CC(=O)CC1 + Br | loss of hydrogen bromide | 12.6 |
| CC#CCC(=O)SCCO + [H][H] ⇌ CC=CCC(=O)SCCO | hydrogenation of the C#C bond to C=C | -40.7 |
| CC#CCC(=O)SCCO + C ⇌ CC#CCC(=O)SC + CCO | exchange of groups with methane | 4.5 |
| CC#CCC(=O)SCCO ⇌ C=CSC(=O)CC#CC + O | loss of water | 10.6 |
| CC#CCC(=O)SCCO + C ⇌ CC#CCC + O=CSCCO | exchange of groups with methane | 7.8 |